Enthalpies of homolysis of O=C(O)CC(O)(O)Oc1ccccc1 (computed, gas phase, 298.15 K, machine-learned potential, ±0.03 eV)

| bond | radicals formed | enthalpy of homolysis (eV) |
| --- | --- | --- |
| C-O | O=[C]CC(O)(O)Oc1ccccc1 + hydroxyl radical ([OH]) | 4.834 |
| C-C | O=[C]O + [CH2]C(O)(O)Oc1ccccc1 | 4.200 |
| C-C | [CH2]C(=O)O + O[C](O)Oc1ccccc1 | 3.850 |
| C-O | O=C(O)C[C](O)Oc1ccccc1 + hydroxyl radical ([OH]) | 4.542 |
| C-O | O=C(O)C[C](O)O + phenoxy radical ([O]c1ccccc1) | 3.110 |
| C-O | [O]C(O)(O)CC(=O)O + phenyl radical ([c]1ccccc1) | 4.529 |
| O-H | [O]C(=O)CC(O)(O)Oc1ccccc1 + hydrogen atom ([H]) | 4.865 |
| C-H | O=C(O)[CH]C(O)(O)Oc1ccccc1 + hydrogen atom ([H]) | 4.302 |
| O-H | [O]C(O)(CC(=O)O)Oc1ccccc1 + hydrogen atom ([H]) | 4.925 |
| C-H | O=C(O)CC(O)(O)Oc1[c]cccc1 + hydrogen atom ([H]) | 4.948 |
| C-H | O=C(O)CC(O)(O)Oc1c[c]ccc1 + hydrogen atom ([H]) | 4.884 |
| C-H | O=C(O)CC(O)(O)Oc1cc[c]cc1 + hydrogen atom ([H]) | 4.910 |